**Geometry, computed (gas phase, Å, at the energy minimum)**

51
C19H30OS
H -1.084 -0.449 -2.101
C -2.924 0.384 -0.300
H -0.338 1.210 3.441
H -4.428 -0.913 0.594
H -0.088 -2.500 -2.036
H 3.510 1.830 3.570
O 0.775 0.320 0.503
C 2.237 0.546 -2.067
C -0.380 0.398 -0.318
C 2.257 1.714 1.774
H 0.150 2.071 1.364
H 0.166 2.319 -2.317
C -3.936 -0.754 -0.365
H 2.460 2.637 1.232
C 0.812 1.231 1.594
C 2.460 1.816 3.282
H -4.692 -0.606 -1.133
H 2.697 -0.347 -1.644
H 1.342 -1.955 -1.182
C -0.323 -2.325 0.100
C 1.703 0.591 3.793
H -2.693 0.706 -1.317
C 0.839 0.260 -2.617
H -1.626 0.231 1.413
H -0.434 -3.410 0.104
C -2.443 -2.453 2.881
H 2.907 0.937 1.368
H -2.743 -2.762 3.852
C 0.968 -0.673 -3.824
H 1.507 0.614 4.863
C 0.258 -1.848 -1.234
H -0.000 -0.398 2.815
H 2.877 0.903 -2.876
H 2.287 -0.307 3.580
H 1.534 -0.181 -4.617
C -1.642 -0.128 0.385
H -0.015 -0.935 -4.223
H 0.852 1.999 -3.902
C 0.232 1.575 -3.111
C -0.116 -0.399 -1.591
C -1.677 -1.691 0.440
H -0.769 1.417 -3.517
H 1.487 -1.595 -3.568
H 1.996 2.727 3.669
H -3.332 1.246 0.230
H -0.565 1.452 -0.559
C 0.422 0.596 2.953
S -2.953 -2.212 -0.775
H 0.356 -2.067 0.910
H 2.213 1.304 -1.287
C -2.106 -2.123 1.770
SMILES: C#C[C@]12CC[C@H](C(C)(C)C)[C@H](OC3CCCC3)[C@H]1CCS2

51
C19H30OS
C 2.035 1.043 -2.714
C -1.267 0.905 1.372
H -0.624 -1.758 3.483
H 3.172 -0.268 -1.395
H 1.295 -1.557 -1.365
H -0.045 1.712 -2.362
S -1.665 1.101 3.978
H 4.114 1.088 -1.986
H -0.595 -0.310 -2.596
H -1.468 -3.903 -0.374
C 0.697 0.452 2.864
H 2.981 1.147 0.533
H -1.250 0.792 -0.760
C 0.971 1.918 -2.027
H -2.275 -0.804 -2.344
H -1.202 -1.780 -3.347
H 3.087 2.611 -0.453
C 3.124 0.791 -1.643
H 0.743 2.465 0.076
C -1.047 -1.264 2.608
H -3.048 2.656 2.766
C -1.198 2.400 1.656
H 2.437 1.535 -3.598
H -0.706 -2.938 1.313
H -1.539 -3.828 -2.130
H 1.163 2.975 -2.222
H -1.662 3.474 3.506
H 1.603 0.099 -3.043
H 2.897 0.757 3.323
C -1.979 2.591 2.957
C -0.726 0.295 0.065
C -0.494 -1.869 1.320
H -2.189 -1.213 0.200
O 0.672 0.402 -0.121
C -1.250 -1.166 -2.447
C 0.629 -2.416 -1.389
H -1.626 2.998 0.850
C 1.867 0.613 3.110
H -0.165 2.711 1.812
H -2.761 -2.996 -1.166
H 0.930 -3.103 -0.598
H 0.757 -2.935 -2.341
H -2.132 -1.383 2.647
C -0.735 0.232 2.647
C 1.171 1.672 -0.533
C 2.684 1.597 -0.411
H -2.336 0.656 1.352
C -0.832 -1.991 -1.231
C -1.702 -3.253 -1.217
C -1.098 -1.202 0.078
H 0.591 -1.753 1.302
SMILES: C#C[C@]12CC[C@H](C(C)(C)C)[C@H](OC3CCCC3)[C@@H]1CCS2

27
C10H15NO
H 0.197 0.272 -2.191
H -2.336 0.518 0.242
C 0.301 -1.402 -0.937
C 1.688 0.335 -0.123
N -0.456 0.968 1.044
H 0.268 1.958 -0.664
H 0.072 2.977 1.497
H -0.597 -3.050 2.278
H -0.414 -1.781 -3.019
H -2.357 1.301 1.827
H -1.325 -2.742 -1.786
H 1.197 1.738 2.087
C 1.777 -1.013 -0.938
H 2.132 -0.835 -1.953
H -2.008 2.263 0.378
C -0.769 -1.832 -1.987
H 2.436 -1.726 -0.450
C -0.346 -2.572 1.364
C 0.146 1.960 1.917
H 1.863 0.110 0.927
O -1.550 -0.637 -1.656
C -0.082 -1.976 0.350
H 2.445 1.044 -0.452
C -0.284 -0.051 -1.257
C -1.865 1.280 0.856
H -0.364 1.949 2.879
C 0.229 0.944 -0.233
SMILES: C#C[C@]12CC[C@H](N(C)C)[C@@H]1OC2